## Calculated conformers (gas phase, atoms numbered as in the SMILES, hydrogens last, from a machine-learned potential, ±0.1 kcal/mol)

### C#CCCOOC(C)=O

conformer: shape | relative energy (kcal/mol)
- 1: C2-C3-C4-O5 178°; C3-C4-O5-O6 68°; C4-O5-O6-C7 92°; O5-O6-C7-C8 174° | 0.00
- 2: C2-C3-C4-O5 -176°; C3-C4-O5-O6 -72°; C4-O5-O6-C7 111°; O5-O6-C7-C8 175° | 0.04
- 3: C2-C3-C4-O5 -179°; C3-C4-O5-O6 180°; C4-O5-O6-C7 90°; O5-O6-C7-C8 177° | 0.16
- 4: C2-C3-C4-O5 83°; C3-C4-O5-O6 -73°; C4-O5-O6-C7 108°; O5-O6-C7-C8 178° | 0.21
- 5: C2-C3-C4-O5 69°; C3-C4-O5-O6 -178°; C4-O5-O6-C7 -90°; O5-O6-C7-C8 -176° | 0.87

### C[S@@](=O)[C@@H]1COC(=O)[C@H]1C(N)=O

- 1: C1-S2-C4-C5 -64°; C7-C9-C10-N11 -47°; C9-C10-N11-H20 19°; hydrogen bond N11-H···O8 2.08 Å | 0.00
- 2: C1-S2-C4-C5 -162°; C7-C9-C10-N11 -46°; C9-C10-N11-H20 19°; hydrogen bond N11-H···O8 2.04 Å | 0.56
- 3: C1-S2-C4-C5 55°; C7-C9-C10-N11 -57°; C9-C10-N11-H20 175°; hydrogen bond N11-H···O8 2.29 Å | 1.43

### C[S@@](=O)[C@H]1COC(=O)[C@@H]1C(N)=O

- 1: C1-S2-C4-C5 175°; C7-C9-C10-N11 48°; C9-C10-N11-H20 -174°; hydrogen bond N11-H···O8 2.07 Å | 0.00
- 2: C1-S2-C4-C5 -58°; C7-C9-C10-N11 52°; C9-C10-N11-H20 -175°; hydrogen bond N11-H···O8 2.22 Å | 2.85
- 3: C1-S2-C4-C5 87°; C7-C9-C10-N11 55°; C9-C10-N11-H20 -175°; hydrogen bond N11-H···O8 2.26 Å | 3.50

### C[S@@](=O)[C@H]1COC(=O)[C@H]1C(N)=O

- 1: C1-S2-C4-C5 -69°; C7-C9-C10-N11 -33°; C9-C10-N11-H20 -180°; hydrogen bond N11-H···O8 2.01 Å | 0.00
- 2: C1-S2-C4-C5 72°; C7-C9-C10-N11 -153°; C9-C10-N11-H20 -21° | 3.23
- 3: C1-S2-C4-C5 -15°; C7-C9-C10-N11 -64°; C9-C10-N11-H20 16° | 3.87
- 4: C1-S2-C4-C5 80°; C7-C9-C10-N11 -83°; C9-C10-N11-H20 13° | 4.06
- 5: C1-S2-C4-C5 72°; C7-C9-C10-N11 -106°; C9-C10-N11-H20 179° | 4.21

### CC(=O)[C@@H]1[C@@H](C(N)=O)CCC[C@@H]1[N+](=O)[O-]

- 1: C1-C2-C4-C5 -11°; C4-C5-C6-N7 -148°; C5-C6-N7-H21 2°; C11-C12-N13-O14 -125°; C2 on C4 equatorial; C6 on C5 equatorial; N13 on C12 axial | 0.00
- 2: C1-C2-C4-C5 -159°; C4-C5-C6-N7 -137°; C5-C6-N7-H21 173°; C11-C12-N13-O14 151°; C2 on C4 equatorial; C6 on C5 equatorial; N13 on C12 axial | 0.18
- 3: C1-C2-C4-C5 -142°; C4-C5-C6-N7 -150°; C5-C6-N7-H21 1°; C11-C12-N13-O14 161°; C2 on C4 axial; C6 on C5 axial; N13 on C12 equatorial | 2.44